Conformers of O=C(O)C(=O)c1nc(NCc2cncs2)no1 (computed, isolated molecules, atoms numbered as in the SMILES, hydrogens last, machine-learned potential, ±0.004 eV)

conformer	shape	energy above the lowest (eV)
1	O1-C2-O3-H18 0°; O1-C2-C4-O5 118°; C2-C4-C6-N7 -19°; N7-C8-N9-C10 27°; C8-N9-C10-C11 73°	0.000
2	O1-C2-O3-H18 0°; O1-C2-C4-O5 -105°; C2-C4-C6-N7 9°; N7-C8-N9-C10 -165°; C8-N9-C10-C11 70°	0.003
3	O1-C2-O3-H18 0°; O1-C2-C4-O5 128°; C2-C4-C6-N7 -16°; N7-C8-N9-C10 32°; C8-N9-C10-C11 64°	0.005
4	O1-C2-O3-H18 178°; O1-C2-C4-O5 -176°; C2-C4-C6-N7 -167°; N7-C8-N9-C10 -165°; C8-N9-C10-C11 70°; hydrogen bond O3-H···O5 2.02 Å	0.012
5	O1-C2-O3-H18 -177°; O1-C2-C4-O5 173°; C2-C4-C6-N7 162°; N7-C8-N9-C10 31°; C8-N9-C10-C11 64°; hydrogen bond O3-H···O5 2.04 Å	0.028